Computed conformers (isolated molecules, atoms numbered as in the SMILES, hydrogens last, machine-learned potential, ±0.1 kcal/mol)

**C[C@@]1(N)CC[C@@]2(C)[C@@H](CCCC2(N)N)S1**

conformer	shape	ΔE (kcal/mol)
1	C1-C2-N3-H19 -63°; C11-C12-N13-H35 -180°; C11-C12-N14-H37 -67°; C1 on C2 equatorial; N3 on C2 axial; C7 on C6 axial; C12 on C6 equatorial; C9 on C8 equatorial; C5 on C6 equatorial; C7 on C6 axial; S15 on C8 equatorial; N13 on C12 equatorial; N14 on C12 axial	0.00
2	C1-C2-N3-H19 -62°; C11-C12-N13-H35 -175°; C11-C12-N14-H37 -53°; C1 on C2 equatorial; N3 on C2 axial; C7 on C6 axial; C12 on C6 equatorial; C9 on C8 equatorial; C5 on C6 equatorial; C7 on C6 axial; S15 on C8 equatorial; N13 on C12 axial; N14 on C12 equatorial	0.10
3	C1-C2-N3-H19 57°; C11-C12-N13-H35 54°; C11-C12-N14-H37 -171°; C1 on C2 equatorial; N3 on C2 axial; C7 on C6 axial; C12 on C6 equatorial; C9 on C8 equatorial; C5 on C6 equatorial; C7 on C6 axial; S15 on C8 equatorial; N13 on C12 equatorial; N14 on C12 axial	1.22
4	C1-C2-N3-H19 -174°; C11-C12-N13-H35 -56°; C11-C12-N14-H37 -161°; C1 on C2 equatorial; N3 on C2 axial; C7 on C6 axial; C12 on C6 equatorial; C9 on C8 equatorial; C5 on C6 equatorial; C7 on C6 axial; S15 on C8 equatorial; N13 on C12 equatorial; N14 on C12 axial	1.93
5	C1-C2-N3-H19 -172°; C11-C12-N13-H35 55°; C11-C12-N14-H37 -164°; C1 on C2 equatorial; N3 on C2 axial; C7 on C6 axial; C12 on C6 equatorial; C9 on C8 equatorial; C5 on C6 equatorial; C7 on C6 axial; S15 on C8 equatorial; N13 on C12 equatorial; N14 on C12 axial	3.13

**C[C@]1(N)CCS[C@](O)(F)[C@@H]1Sc1oncc1CCl**

conformer	shape	ΔE (kcal/mol)
1	C1-C2-N3-H22 -73°; S6-C7-O8-H28 96°; C7-C10-S11-C12 137°; C10-S11-C12-O13 120°; C15-C16-C17-Cl18 -77°; C1 on C2 equatorial; N3 on C2 axial; O8 on C7 axial; F9 on C7 equatorial; S11 on C10 axial; hydrogen bond O8-H···N3 1.75 Å	0.00
2	C1-C2-N3-H22 63°; S6-C7-O8-H28 -51°; C7-C10-S11-C12 90°; C10-S11-C12-O13 72°; C15-C16-C17-Cl18 -54°; C1 on C2 axial; N3 on C2 equatorial; O8 on C7 equatorial; F9 on C7 axial; S11 on C10 equatorial	1.22
3	C1-C2-N3-H22 60°; S6-C7-O8-H28 -48°; C7-C10-S11-C12 125°; C10-S11-C12-O13 101°; C15-C16-C17-Cl18 -70°; C1 on C2 axial; N3 on C2 equatorial; O8 on C7 equatorial; F9 on C7 axial; S11 on C10 equatorial	2.13
4	C1-C2-N3-H22 178°; S6-C7-O8-H28 -57°; C7-C10-S11-C12 88°; C10-S11-C12-O13 -110°; C15-C16-C17-Cl18 87°; C1 on C2 axial; N3 on C2 equatorial; O8 on C7 equatorial; F9 on C7 axial; S11 on C10 equatorial	2.26